**Geometry of Cc1conc1CO, C5H7NO2 (computed, gas phase, Å, at the energy minimum)**

15
Cc1conc1CO
C -0.4081 1.2187 -1.1985
H 0.4928 1.1113 -1.8105
C 0.3269 -0.5349 0.6197
H -0.0857 -2.4042 1.7639
H -2.1218 0.7194 -1.9391
N -1.6310 -0.7487 -0.5004
C -0.3211 -1.6475 1.0360
H 2.3278 0.1088 0.2186
H -0.2509 2.0793 -0.5431
O -1.5206 1.4659 -2.0241
H 2.0968 -0.6064 1.8115
O -1.4893 -1.8033 0.3888
H 1.5134 1.0225 1.4820
C -0.5657 -0.0078 -0.3615
C 1.6366 0.0268 1.0568

Rotational constants (GHz): 3.255, 1.841, 1.193